Deprotonation enthalpies, calculated (gas phase, 298.15 K, from a machine-learned potential, ±2 kJ/mol)

Nc1cc(Cc2ccccc2)no1

| ion formed | atom | deprotonation enthalpy (kJ/mol) |
| --- | --- | --- |
| [NH-]c1cc(Cc2ccccc2)no1 | N | 1469 |

Nc1cc(Cc2ccccc2)on1

| ion formed | atom | deprotonation enthalpy (kJ/mol) |
| --- | --- | --- |
| [NH-]c1cc(Cc2ccccc2)on1 | N | 1518 |